Vibrations of CC(=O)N[C@H]1CCCC[C@H]1C1CC1, C11H19NO (calculated, gas phase, harmonic):

Vibrational wavenumbers, cm⁻¹: 45, 55, 78, 86, 101, 124, 169, 224, 276, 285, 294, 336, 377, 407, 457, 469, 510, 577, 583, 640, 669, 769, 814, 816, 833, 862, 883, 908, 927, 940, 971, 983, 1007, 1023, 1049, 1053, 1059, 1072, 1082, 1091, 1109, 1145, 1153, 1172, 1195, 1208, 1226, 1241, 1267, 1278, 1292, 1319, 1330, 1355, 1361, 1374, 1387, 1391, 1402, 1414, 1443, 1473, 1480, 1487, 1494, 1495, 1497, 1509, 1517, 1545, 1738, 3010, 3022, 3025, 3028, 3030, 3055, 3060, 3074, 3078, 3084, 3093, 3133, 3139, 3143, 3146, 3164, 3221, 3237, 3649
Zero-point energy: 7.848 eV
Entropy at 298.15 K (vibrations below 60 cm^-1 counted as 60): 481.5 J/(mol K)
Rotational constants (GHz): 1.027, 0.608, 0.423